Calculated reaction energies (isolated molecules, 298.15 K, from a machine-learned potential, ±3 kJ/mol):

| reaction | type | reaction enthalpy (kJ/mol) |
| --- | --- | --- |
| CC(=O)CCC(N)C(F)(F)F + C (methane) -> CC (ethane) + NC(CCC=O)C(F)(F)F | exchange of groups with methane | 50.6 |
| CC(=O)CCC(N)C(F)(F)F + [H][H] (hydrogen) -> CC(O)CCC(N)C(F)(F)F | hydrogenation of the C=O bond | -54.6 |
| CC(=O)CCC(N)OC(F)(F)F + ClCl (chlorine) -> CC(=O)C(Cl)CC(N)OC(F)(F)F + Cl (hydrogen chloride) | chlorination of a saturated carbon | -106.1 |
| CC(=O)CCC(N)OC(F)(F)F + C (methane) -> CCCC(C)=O + NCOC(F)(F)F | exchange of groups with methane | 37.9 |
| CC(=O)NC(C)N + O (water) -> CC(=O)O (acetic acid) + CC(N)N | hydrolysis of the C(=O)-N bond | 21.5 |